Reaction energies, computed (isolated molecules, 298.15 K, ±0.6 kcal/mol)

| reaction | type | reaction enthalpy (kcal/mol) |
| --- | --- | --- |
| C=NOC(=O)CC1CO1 + water (O) -> C=NOC(=O)CC(O)CO | opening of the epoxide with water | -25.8 |
| C=NOC(=O)CC1CO1 + chlorine (ClCl) -> C=NOC(=O)CC1(Cl)CO1 + hydrogen chloride (Cl) | chlorination of a saturated carbon | -30.4 |
| C=NOC(=O)CCC + hydrogen ([H][H]) -> CCCC(=O)ONC | hydrogenation of the C=N bond | -22.1 |
| C=NOC(=O)CCC + chlorine (ClCl) -> C=NOC(=O)CC(C)Cl + hydrogen chloride (Cl) | chlorination of a saturated carbon | -30.9 |
| C=NOC(=O)CCC#N + chlorine (ClCl) -> C=NOC(=O)CC(Cl)C#N + hydrogen chloride (Cl) | chlorination of a saturated carbon | -22.4 |
| C=NOC(=O)CCC#N + water (O) -> C=NOC(=O)CCC(N)=O | addition of water to the C≡N bond | -18.9 |
| C=NOC(=O)CCCO + chlorine (ClCl) -> C=NOC(=O)CCC(O)Cl + hydrogen chloride (Cl) | chlorination of a saturated carbon | -34.4 |
| C=NOC(=O)CCCO + hydrogen ([H][H]) -> CNOC(=O)CCCO | hydrogenation of the C=N bond | -21.1 |
| C=NOC(=O)CCN + hydrogen ([H][H]) -> CNOC(=O)CCN | hydrogenation of the C=N bond | -21.9 |
| C=NOC(=O)CCN + methane (C) -> C=NOC(=O)CC + methylamine (CN) | exchange of groups with methane | 5.6 |
| C=NOC(=O)CCO + chlorine (ClCl) -> C=NOC(=O)CC(O)Cl + hydrogen chloride (Cl) | chlorination of a saturated carbon | -33.2 |
| C=NOC(=O)CCO + methane (C) -> C=NOC=O + 1-propanol (CCCO) | exchange of groups with methane | 10.2 |
| C=NOC(=O)CCc1ccccc1 + chlorine (ClCl) -> C=NOC(=O)CC(Cl)c1ccccc1 + hydrogen chloride (Cl) | chlorination of a saturated carbon | -28.7 |
| C=NOC(=O)CCc1ccccc1 + chlorine (ClCl) -> C=NOC(=O)C(Cl)Cc1ccccc1 + hydrogen chloride (Cl) | chlorination of a saturated carbon | -26.6 |
| C=NOC(=O)CF + hydrogen ([H][H]) -> CNOC(=O)CF | hydrogenation of the C=N bond | -21.0 |
| C=NOC(=O)CF + methane (C) -> C=NOC(C)=O + fluoromethane (CF) | exchange of groups with methane | 0.1 |